Computed geometry (gas phase, Å, at the energy minimum):

C#C[C@H]1C[C@H]1/C=C\[SiH3], C7H10Si:

Rotational constants (GHz): 3.604, 0.804, 0.723

18
C7H10Si
C 1.2596 -3.0907 -0.9957
C 0.7417 -2.4331 -0.1276
C 0.1268 -1.6417 0.9038
C 0.9608 -0.6716 1.6941
C -0.0460 -0.1374 0.7111
C 0.4342 0.4896 -0.5294
C -0.1270 1.5326 -1.1611
Si -1.6525 2.4803 -0.6998
H 1.7128 -3.6749 -1.7568
H -0.6773 -2.1310 1.4336
H 0.7476 -0.5675 2.7464
H 2.0016 -0.5951 1.4180
H -0.9557 0.2636 1.1316
H 1.3309 0.0415 -0.9472
H 0.3796 1.8645 -2.0632
H -2.4009 1.8365 0.3972
H -1.2979 3.8513 -0.2788
H -2.5384 2.5832 -1.8764

C#C[C@H]1C[C@@H]1/C=C/[SiH3], C7H10Si:

Rotational constants (GHz): 6.495, 0.602, 0.580

18
C7H10Si
C 3.7053 -1.2848 -1.4126
C 2.7240 -0.6709 -1.0726
C 1.5422 0.0430 -0.6744
C 0.4454 0.2975 -1.6811
C 0.2144 -0.7007 -0.5954
C -0.6789 -0.4266 0.5527
C -1.5643 0.5754 0.6446
Si -2.5983 0.8503 2.1558
H 4.5721 -1.8212 -1.7079
H 1.6849 0.8099 0.0736
H 0.6056 -0.0785 -2.6792
H -0.0569 1.2503 -1.6186
H 0.2874 -1.7409 -0.8828
H -0.5664 -1.1116 1.3888
H -1.6748 1.2382 -0.2093
H -2.2890 -0.2077 3.1378
H -4.0370 0.8077 1.8252
H -2.3156 2.1705 2.7555